Enthalpies of homolysis, calculated (gas phase, 298.15 K, ±0.4 kcal/mol)

**C[Si](C)(C)OC=Cc1ccncc1**

bond: radicals formed | enthalpy of homolysis (kcal/mol)
C-Si: methyl radical, [CH3] + C[Si](C)OC=Cc1ccncc1 | 94.7
O-Si: C[Si](C)C + [O]C=Cc1ccncc1 | 94.9
C-H: [CH2][Si](C)(C)OC=Cc1ccncc1 + hydrogen atom, [H] | 101.3
C-H: C[Si](C)(C)O[C]=Cc1ccncc1 + hydrogen atom, [H] | 106.3
C-H: C[Si](C)(C)OC=[C]c1ccncc1 + hydrogen atom, [H] | 106.7
C-H: C[Si](C)(C)OC=Cc1c[c]ncc1 + hydrogen atom, [H] | 107.2
C-O: C[Si](C)(C)[O] + [CH]=Cc1ccncc1 | 111.9
C-H: C[Si](C)(C)OC=Cc1[c]cncc1 + hydrogen atom, [H] | 112.8
C-C: [CH]=CO[Si](C)(C)C + [c]1ccncc1 | 118.2

**C#CCC=CP**

P-H: C#CCC=C[PH] + hydrogen atom, [H] | 75.8
C-H: C#C[CH]C=CP + hydrogen atom, [H] | 77.7
C-P: [CH]=CCC#C + [PH2] | 82.6
C-C: C#C[CH2] + [CH]=CP | 87.9
C-H: C#CCC=[C]P + hydrogen atom, [H] | 103.8
C-H: C#CC[C]=CP + hydrogen atom, [H] | 108.7
C-C: [C]#C + [CH2]C=CP | 108.8
C-H: [C]#CCC=CP + hydrogen atom, [H] | 133.4

**C=C(C)C=CP**

P-H: C=C(C)C=C[PH] + hydrogen atom, [H] | 74.0
C-P: [CH]=CC(=C)C + [PH2] | 82.1
C-C: C=[C]C=CP + methyl radical, [CH3] | 90.7
C-H: [CH2]C(=C)C=CP + hydrogen atom, [H] | 90.9
C-H: C=C(C)[C]=CP + hydrogen atom, [H] | 102.1
C-H: C=C(C)C=[C]P + hydrogen atom, [H] | 104.2
C-C: C=[C]C + [CH]=CP | 112.1
C-H: [CH]=C(C)C=CP + hydrogen atom, [H] | 112.7

**CC#CC=CP**

P-H: CC#CC=C[PH] + hydrogen atom, [H] | 75.0
C-P: [CH]=CC#CC + [PH2] | 84.5
C-H: [CH2]C#CC=CP + hydrogen atom, [H] | 87.2
C-H: CC#C[C]=CP + hydrogen atom, [H] | 99.8
C-H: CC#CC=[C]P + hydrogen atom, [H] | 105.2
C-C: methyl radical, [CH3] + [C]#CC=CP | 122.3
C-C: [C]#CC + [CH]=CP | 136.9

**CC(C)(C)C=CP**

C-C: methyl radical, [CH3] + C[C](C)C=CP | 71.7
P-H: CC(C)(C)C=C[PH] + hydrogen atom, [H] | 75.6
C-P: [CH]=CC(C)(C)C + [PH2] | 81.3
C-C: tert-butyl radical, C[C](C)C + [CH]=CP | 96.3
C-H: [CH2]C(C)(C)C=CP + hydrogen atom, [H] | 102.7
C-H: CC(C)(C)C=[C]P + hydrogen atom, [H] | 103.4
C-H: CC(C)(C)[C]=CP + hydrogen atom, [H] | 107.1

**CCC=CP**

C-C: methyl radical, [CH3] + [CH2]C=CP | 73.6
P-H: CCC=C[PH] + hydrogen atom, [H] | 75.6
C-P: [CH]=CCC + [PH2] | 82.0
C-H: C[CH]C=CP + hydrogen atom, [H] | 83.5
C-C: ethyl radical, [CH2]C + [CH]=CP | 98.5
C-H: [CH2]CC=CP + hydrogen atom, [H] | 101.6
C-H: CCC=[C]P + hydrogen atom, [H] | 102.9
C-H: CC[C]=CP + hydrogen atom, [H] | 106.5

**COCC=CP**

C-O: methoxy radical, C[O] + [CH2]C=CP | 69.1
P-H: COCC=C[PH] + hydrogen atom, [H] | 75.6
C-H: CO[CH]C=CP + hydrogen atom, [H] | 79.2
C-P: [CH]=CCOC + [PH2] | 81.9
C-O: methyl radical, [CH3] + [O]CC=CP | 83.7
C-C: [CH2]OC + [CH]=CP | 95.5
C-H: [CH2]OCC=CP + hydrogen atom, [H] | 96.4
C-H: COCC=[C]P + hydrogen atom, [H] | 103.1
C-H: COC[C]=CP + hydrogen atom, [H] | 107.7

**CP(C)C=CP**

C-P: methyl radical, [CH3] + C[P]C=CP | 69.4
P-H: CP(C)C=C[PH] + hydrogen atom, [H] | 75.3
C-P: [CH]=CP(C)C + [PH2] | 80.3
C-P: C[P]C + [CH]=CP | 82.9
C-H: [CH2]P(C)C=CP + hydrogen atom, [H] | 97.8
C-H: CP(C)[C]=CP + hydrogen atom, [H] | 100.3
C-H: CP(C)C=[C]P + hydrogen atom, [H] | 101.6